**Computed enthalpies of homolysis (gas phase, 298.15 K, from a machine-learned potential, ±0.5 kcal/mol)**

NN=CC=Cc1cccs1

bond: radicals formed; enthalpy of homolysis (kcal/mol)
- N-N: [NH2] + [N]=CC=Cc1cccs1; 64.3
- C-C: [CH]=NN + [CH]=Cc1cccs1; 110.1
- C-C: [CH]=CC=NN + [c]1cccs1; 124.2
- N-H: [NH]N=CC=Cc1cccs1 + [H]; 82.4
- C-H: NN=[C]C=Cc1cccs1 + [H]; 101.9
- C-H: NN=C[C]=Cc1cccs1 + [H]; 100.7
- C-H: NN=CC=[C]c1cccs1 + [H]; 104.0
- C-H: NN=CC=Cc1[c]ccs1 + [H]; 115.6
- C-H: NN=CC=Cc1c[c]cs1 + [H]; 115.5
- C-H: NN=CC=Cc1cc[c]s1 + [H]; 117.6

BrC1C=C(c2ccncc2)C1

- C-Br: [Br] + [CH]1C=C(c2ccncc2)C1; 57.6
- C-C: BrC1C=[C]C1 + [c]1ccncc1; 120.1
- C-H: Br[C]1C=C(c2ccncc2)C1 + [H]; 86.4
- C-H: BrC1[C]=C(c2ccncc2)C1 + [H]; 113.9
- C-H: BrC1C=C(c2[c]cncc2)C1 + [H]; 113.7
- C-H: BrC1C=C(c2c[c]ncc2)C1 + [H]; 107.5
- C-H: BrC1[CH]C(c2ccncc2)=C1 + [H]; 92.3

Brc1cscc1C1CC1

- C-Br: [Br] + [c]1cscc1C1CC1; 83.5
- C-C: Brc1[c]csc1 + [CH]1CC1; 117.3
- C-H: Brc1[c]scc1C1CC1 + [H]; 119.0
- C-H: Brc1cs[c]c1C1CC1 + [H]; 117.6
- C-H: Brc1cscc1[C]1CC1 + [H]; 98.6
- C-H: Brc1cscc1C1[CH]C1 + [H]; 108.9

CC(=O)c1cncs1

- C-C: [CH3] + O=[C]c1cncs1; 85.6
- C-C: C[C]=O + [c]1cncs1; 104.2
- C-H: [CH2]C(=O)c1cncs1 + [H]; 96.7
- C-H: CC(=O)c1[c]ncs1 + [H]; 113.9
- C-H: CC(=O)c1cn[c]s1 + [H]; 111.6